Geometry and vibrations of O[C@H](c1cnnc2c1OC[C@@H](S)C2)[C@@]1(Cl)CCCO1, C12H15ClN2O3S, computed (isolated molecules, Å, at the energy minimum):

Vibrational wavenumbers, cm⁻¹: 28, 40, 54, 69, 81, 109, 141, 169, 192, 199, 210, 221, 242, 251, 285, 325, 335, 347, 375, 409, 419, 439, 471, 507, 535, 587, 604, 619, 631, 669, 722, 755, 800, 804, 833, 868, 888, 896, 912, 938, 945, 953, 963, 981, 1011, 1047, 1056, 1089, 1112, 1122, 1135, 1145, 1167, 1190, 1201, 1212, 1223, 1240, 1251, 1259, 1264, 1269, 1295, 1320, 1327, 1340, 1353, 1362, 1367, 1391, 1402, 1415, 1437, 1469, 1486, 1489, 1505, 1511, 1534, 1596, 1638, 2693, 3024, 3033, 3063, 3065, 3068, 3070, 3086, 3117, 3122, 3141, 3147, 3163, 3208, 3794
Zero-point energy: 167.0 kcal/mol
Entropy at 298.15 K (vibrations below 60 cm^-1 counted as 60): 566.6 J/(mol K)
Rotational constants (GHz): 0.552, 0.191, 0.170

34
O[C@H](c1cnnc2c1OC[C@@H](S)C2)[C@@]1(Cl)CCCO1
H 3.5321 -2.4690 2.8572
C -2.0389 1.0082 -0.2112
C 2.1863 -0.5660 -0.6064
H 4.1449 -1.2865 -0.1831
H 1.3063 -1.1278 2.2637
H -4.5257 -0.2854 -0.2872
H -0.4542 2.3030 0.3785
Cl -3.2476 2.2791 0.4159
H -0.0899 1.0167 -3.0940
H -1.9471 -0.2662 -1.9068
N 2.2894 -0.8372 -1.9042
O -1.0230 2.7237 -1.5756
H -3.3144 -1.0165 1.6059
C -2.7291 -0.9981 0.6893
C 0.5329 0.5666 -2.3344
H -3.7705 -1.6522 -1.1143
S 4.2320 -1.3277 2.8854
H 3.7708 0.4773 1.4791
C 1.8521 -0.1895 2.1246
H -1.7308 3.2997 -1.2696
H -3.2781 0.9009 -2.0056
C 3.1766 -1.2319 0.3092
H 1.8636 0.3568 3.0622
O 1.1266 0.6362 1.2093
H 2.8553 -2.2589 0.5028
C 3.2552 -0.4743 1.6248
C 1.2128 0.3055 -0.0955
C -3.5753 -0.7396 -0.5574
C -2.7192 0.2542 -1.3387
C 0.3335 0.8848 -0.9933
O -1.7850 0.0922 0.7746
N 1.4696 -0.2673 -2.7818
H -2.1443 -1.9135 0.6164
C -0.7668 1.8027 -0.5399